# Isomers, computed (gas phase, 298.15 K)

## C5H9NO (±0.7 kJ/mol)

isomer: relative enthalpy (kJ/mol)
NCC/C=C/C=O: 0.0
NCC/C=C\C=O: 9.2

## C10H18N2OS (±1 kJ/mol)

O/N=C/[C@H]1CCN[C@@H]2CCSC[C@H]2C1: 0.0
O/N=C/[C@H]1CCN[C@H]2CCSC[C@H]2C1: 1.6
O/N=C/[C@H]1CCN[C@H]2CCSC[C@@H]2C1: 4.1
O/N=C/[C@H]1CCN[C@@H]2CCSC[C@@H]2C1: 8.5

## C5H7FOS (±1.5 kJ/mol)

CS/C=C\[C@H](F)C=O: 0.0
C=C[C@H](F)S/C=C\O: 14.4
C[S@](=O)[C@@H]1C=C(F)C1: 107.5

## C11H13NO3S (±1.1 kJ/mol)

COc1ccc([C@H]2NC(=O)[C@@H]2[S@](C)=O)cc1: 0.0
COc1ccc([C@H]2NC(=O)[C@@H]2[S@@](C)=O)cc1: 0.5
COc1ccc([C@H]2NC(=O)[C@H]2[S@](C)=O)cc1: 4.8
COc1ccc([C@H]2NC(=O)[C@H]2[S@@](C)=O)cc1: 8.9

## C12H14O3 (±1 kJ/mol)

Cc1ccc(CO/C=C/CC(=O)O)cc1: 0.0
Cc1ccc(CO/C=C\CC(=O)O)cc1: 0.6

## C15H19N3S2 (±1.3 kJ/mol)

c1csc(CS[C@H]2c3c[nH]nc3C[C@H]3CNCC[C@@H]32)c1: 0.0
c1csc(CS[C@H]2c3c[nH]nc3C[C@@H]3CNCC[C@@H]32)c1: 12.3
c1csc(CS[C@H]2c3c[nH]nc3C[C@@H]3CNCC[C@H]32)c1: 13.1
c1csc(CS[C@H]2c3c[nH]nc3C[C@H]3CNCC[C@H]32)c1: 14.2